## Isomers, calculated (isolated molecules, 298.15 K)

### C12H21BN4O5S (±0.3 kcal/mol)

isomer	relative enthalpy (kcal/mol)
CS(=O)(=O)c1cnc(C(=O)C[C@]2(N)[C@H](B(O)O)CCC[C@H]2N)[nH]1	4.4
CS(=O)(=O)c1cnc(C(=O)C[C@]2(N)[C@H](N)CCC[C@@H]2B(O)O)[nH]1	3.0
CS(=O)(=O)c1cnc(C(=O)C[C@@]2(N)[C@H](B(O)O)CCC[C@H]2N)[nH]1	0.4
CS(=O)(=O)c1cnc(C(=O)C[C@]2(N)[C@@H](N)CCC[C@H]2B(O)O)[nH]1	0.0

### C13H8ClN5O4S (±1 kcal/mol)

isomer	relative enthalpy (kcal/mol)
Cc1nnc(C(=O)S(=O)(=O)c2ccnc3nnccc23)c(Cl)c1O	10.2
O=C(Nc1cccc(S(=O)(=O)c2nnccc2Cl)c1)c1ncon1	0.0

### C12H24N2O2S2 (±0.8 kcal/mol)

isomer	relative enthalpy (kcal/mol)
CS(=O)(=O)[C@H]1CCCC[C@H]1CN[C@H]1NCCCS1	7.9
CC(C)(C)[C@H]1CS[C@H](S(N)(=O)=O)[C@H]2NCCC[C@H]21	0.0

### C8H8BrF4N3O3 (±0.3 kcal/mol)

isomer	relative enthalpy (kcal/mol)
CC(C)(CBr)O/N=C(/OC(F)(F)F)c1nc(F)no1	1.7
CC(C)(CBr)O/N=C(\OC(F)(F)F)c1nc(F)no1	0.0